Conformers, calculated (gas phase, atoms numbered as in the SMILES, hydrogens last, from a machine-learned potential, ±0.4 kJ/mol)

O=C([C@H]1CCc2snnc2OC1)[C@@]12NCCCC[C@@H]1CCS2:

conformer,shape,energy above the lowest (kJ/mol)
1,O1-C2-C3-C4 -78°; O1-C2-C13-N14 16°,0.00
2,O1-C2-C3-C4 -51°; O1-C2-C13-N14 -129°,5.56
3,O1-C2-C3-C4 -37°; O1-C2-C13-N14 -133°,6.28
4,O1-C2-C3-C4 -61°; O1-C2-C13-N14 -118°,7.29
5,O1-C2-C3-C4 6°; O1-C2-C13-N14 -96°,8.59

O=C([C@H]1CN[C@H]2SCO[C@H]21)n1cnc(OC(F)(F)F)n1:

conformer,shape,energy above the lowest (kJ/mol)
1,O1-C2-C3-C4 0°; O1-C2-N11-C12 -5°; N13-C14-O15-C16 -176°; C14-O15-C16-F17 -63°,0.00
2,O1-C2-C3-C4 -1°; O1-C2-N11-C12 -4°; N13-C14-O15-C16 0°; C14-O15-C16-F17 -180°,2.15
3,O1-C2-C3-C4 -7°; O1-C2-N11-C12 -5°; N13-C14-O15-C16 3°; C14-O15-C16-F17 -63°,3.45
4,O1-C2-C3-C4 -1°; O1-C2-N11-C12 -4°; N13-C14-O15-C16 -175°; C14-O15-C16-F17 59°,4.33

O=C([C@H]1CN[C@H]2SCO[C@@H]21)n1cnc(OC(F)(F)F)n1:

conformer,shape,energy above the lowest (kJ/mol)
1,O1-C2-C3-C4 -100°; O1-C2-N11-C12 -2°; N13-C14-O15-C16 -1°; C14-O15-C16-F17 -180°,0.00
2,O1-C2-C3-C4 123°; O1-C2-N11-C12 3°; N13-C14-O15-C16 180°; C14-O15-C16-F17 61°,0.03
3,O1-C2-C3-C4 -107°; O1-C2-N11-C12 1°; N13-C14-O15-C16 179°; C14-O15-C16-F17 61°,2.08
4,O1-C2-C3-C4 -106°; O1-C2-N11-C12 -1°; N13-C14-O15-C16 -9°; C14-O15-C16-F17 -57°,4.10

O=C([C@H]1CN[C@@H]2SCO[C@H]21)n1cnc(OC(F)(F)F)n1:

conformer,shape,energy above the lowest (kJ/mol)
1,O1-C2-C3-C4 -18°; O1-C2-N11-C12 -5°; N13-C14-O15-C16 -175°; C14-O15-C16-F17 -63°,0.00
2,O1-C2-C3-C4 -19°; O1-C2-N11-C12 -8°; N13-C14-O15-C16 -179°; C14-O15-C16-F17 -62°,0.05
3,O1-C2-C3-C4 -20°; O1-C2-N11-C12 -6°; N13-C14-O15-C16 3°; C14-O15-C16-F17 -63°,1.87
4,O1-C2-C3-C4 -20°; O1-C2-N11-C12 -7°; N13-C14-O15-C16 4°; C14-O15-C16-F17 178°,1.94
5,O1-C2-C3-C4 -19°; O1-C2-N11-C12 -8°; N13-C14-O15-C16 -12°; C14-O15-C16-F17 -175°,2.03

O=C([C@H]1CNC[C@](F)(OC(F)(F)F)C1)[C@@H]1CCCCO1:

conformer,shape,energy above the lowest (kJ/mol)
1,O1-C2-C3-C4 -6°; C6-C7-O9-C10 43°; C7-O9-C10-F11 -76°; O1-C2-C15-C16 -66°; C2 on C3 axial; F8 on C7 axial; O9 on C7 equatorial; C2 on C15 equatorial,0.00
2,O1-C2-C3-C4 -117°; C6-C7-O9-C10 47°; C7-O9-C10-F11 163°; O1-C2-C15-C16 -22°; C2 on C3 equatorial; F8 on C7 equatorial; O9 on C7 axial; C2 on C15 axial,13.79
3,O1-C2-C3-C4 -120°; C6-C7-O9-C10 78°; C7-O9-C10-F11 -164°; O1-C2-C15-C16 -20°; C2 on C3 equatorial; F8 on C7 equatorial; O9 on C7 axial; C2 on C15 axial,17.25
4,O1-C2-C3-C4 -147°; C6-C7-O9-C10 83°; C7-O9-C10-F11 -46°; O1-C2-C15-C16 -7°; C2 on C3 axial; F8 on C7 axial; O9 on C7 equatorial; C2 on C15 equatorial,20.00
5,O1-C2-C3-C4 -170°; C6-C7-O9-C10 82°; C7-O9-C10-F11 -165°; O1-C2-C15-C16 -95°; C2 on C3 axial; F8 on C7 axial; O9 on C7 equatorial; C2 on C15 equatorial; hydrogen bond N5-H···O20 2.13 Å,22.89

O=C([C@H]1CNC[C@@](F)(OC(F)(F)F)C1)[C@H]1CCCCO1:

conformer,shape,energy above the lowest (kJ/mol)
1,O1-C2-C3-C4 -114°; C6-C7-O9-C10 -44°; C7-O9-C10-F11 76°; O1-C2-C15-C16 71°,0.00
2,O1-C2-C3-C4 -115°; C6-C7-O9-C10 -165°; C7-O9-C10-F11 -164°; O1-C2-C15-C16 72°,1.30
3,O1-C2-C3-C4 2°; C6-C7-O9-C10 169°; C7-O9-C10-F11 45°; O1-C2-C15-C16 22°,3.09
4,O1-C2-C3-C4 -82°; C6-C7-O9-C10 168°; C7-O9-C10-F11 46°; O1-C2-C15-C16 -105°,5.23
5,O1-C2-C3-C4 -79°; C6-C7-O9-C10 94°; C7-O9-C10-F11 -170°; O1-C2-C15-C16 9°,9.53